Bond lengths and angles (computed, gas phase, atoms numbered as in the SMILES, hydrogens last)

**c1nc2c(o1)NCO2**

bond: length (Å)
C1:N2: 1.302
N2:C3: 1.368
C3:C4: 1.330
C4:O5: 1.354
C4-N6: 1.410
N6-C7: 1.482
C7-O8: 1.470
O5:C1: 1.374
O8-C3: 1.364

angle: value (degrees)
N2-C1-O5: 116.2
C1-N2-C3: 101.7
N2-C3-C4: 111.2
N2-C3-O8: 136.0
C4-C3-O8: 112.7
C3-C4-O5: 109.3
C3-C4-N6: 113.6
O5-C4-N6: 137.1
C4-O5-C1: 101.6
C4-N6-C7: 97.1
N6-C7-O8: 110.2
C7-O8-C3: 99.7

**CN(C)[C@]1(C#N)CCC[C@H](CCO)CO1**

bond: length (Å)
C1-N2: 1.461
N2-C3: 1.459
N2-C4: 1.452
C4-C5: 1.498
C5#N6: 1.157
C4-C7: 1.536
C7-C8: 1.528
C8-C9: 1.528
C9-C10: 1.528
C10-C11: 1.528
C11-C12: 1.519
C12-O13: 1.419
C10-C14: 1.521
C14-O15: 1.426
O15-C4: 1.404

angle: value (degrees)
C1-N2-C3: 109.8
C1-N2-C4: 112.2
C3-N2-C4: 113.5
N2-C4-C5: 111.0
N2-C4-C7: 111.2
N2-C4-O15: 109.9
C5-C4-C7: 108.1
C5-C4-O15: 103.6
C7-C4-O15: 112.8
C4-C5-N6: 174.9
C4-C7-C8: 113.1
C7-C8-C9: 113.5
C8-C9-C10: 115.8
C9-C10-C11: 111.7

**O[C@H](Cc1ccccc1)c1ccc(F)cc1**

bond: length (Å)
O1-C2: 1.422
C2-C3: 1.529
C3-C4: 1.502
C4:C5: 1.395
C5:C6: 1.390
C6:C7: 1.391
C7:C8: 1.391
C8:C9: 1.390
C2-C10: 1.508
C10:C11: 1.393
C11:C12: 1.390
C12:C13: 1.382
C13-F14: 1.344
C13:C15: 1.384
C15:C16: 1.390
C9:C4: 1.394
C16:C10: 1.395

angle: value (degrees)
O1-C2-C3: 105.7
O1-C2-C10: 112.2
C3-C2-C10: 111.9
C2-C3-C4: 112.0
C3-C4-C5: 120.2
C3-C4-C9: 121.1
C5-C4-C9: 118.6
C4-C5-C6: 120.9
C5-C6-C7: 120.0
C6-C7-C8: 119.6
C7-C8-C9: 120.1
C8-C9-C4: 120.8
C2-C10-C11: 120.4
C2-C10-C16: 120.4

**OC/N=C/C=C\Cl**

bond: length (Å)
O1-C2: 1.403
C2-N3: 1.448
N3=C4: 1.275
C4-C5: 1.454
C5=C6: 1.335
C6-Cl7: 1.723

angle: value (degrees)
O1-C2-N3: 110.2
C2-N3-C4: 116.8
N3-C4-C5: 120.1
C4-C5-C6: 125.4
C5-C6-Cl7: 124.1

**OC/N=C\C=C\Cl**

bond: length (Å)
O1-C2: 1.403
C2-N3: 1.447
N3=C4: 1.275
C4-C5: 1.461
C5=C6: 1.335
C6-Cl7: 1.714

angle: value (degrees)
O1-C2-N3: 109.6
C2-N3-C4: 119.5
N3-C4-C5: 127.2
C4-C5-C6: 119.6
C5-C6-Cl7: 123.1